Bond dissociation enthalpies, computed (isolated molecules, 298.15 K, ±2 kJ/mol)

**ONC1CCN(C(F)F)c2c(F)cccc2C(C(F)F)S1**

| bond | radicals formed | bond dissociation enthalpy (kJ/mol) |
| --- | --- | --- |
| C-F | ONC1CCN(C(F)F)c2[c]cccc2C(C(F)F)S1 + fluorine atom ([F]) | 523 |
| C-F | ONC1CCN([CH]F)c2c(F)cccc2C(C(F)F)S1 + fluorine atom ([F]) | 501 |
| C-F | ONC1CCN(C(F)F)c2c(F)cccc2C([CH]F)S1 + fluorine atom ([F]) | 499 |
| C-H | ONC1CCN(C(F)F)c2c(F)[c]ccc2C(C(F)F)S1 + hydrogen atom ([H]) | 483 |
| C-H | ONC1CCN(C(F)F)c2c([c]ccc2F)C(C(F)F)S1 + hydrogen atom ([H]) | 476 |
| C-H | ONC1CCN(C(F)F)c2c(F)c[c]cc2C(C(F)F)S1 + hydrogen atom ([H]) | 474 |
| C-H | ONC1CCN([C](F)F)c2c(F)cccc2C(C(F)F)S1 + hydrogen atom ([H]) | 426 |
| C-H | ONC1CCN(C(F)F)c2c(F)cccc2C([C](F)F)S1 + hydrogen atom ([H]) | 422 |
| C-H | ONC1[CH]CN(C(F)F)c2c(F)cccc2C(C(F)F)S1 + hydrogen atom ([H]) | 407 |
| C-H | ONC1C[CH]N(C(F)F)c2c(F)cccc2C(C(F)F)S1 + hydrogen atom ([H]) | 402 |
| C-H | ONC1CCN(C(F)F)c2c(F)cccc2[C](C(F)F)S1 + hydrogen atom ([H]) | 382 |
| C-H | ON[C]1CCN(C(F)F)c2c(F)cccc2C(C(F)F)S1 + hydrogen atom ([H]) | 376 |
| C-N | ONC1CC[N]c2c(F)cccc2C(C(F)F)S1 + F[CH]F | 370 |
| N-H | O[N]C1CCN(C(F)F)c2c(F)cccc2C(C(F)F)S1 + hydrogen atom ([H]) | 346 |
| C-C | ONC1CCN(C(F)F)c2c(F)cccc2[CH]S1 + F[CH]F | 337 |
| O-H | [O]NC1CCN(C(F)F)c2c(F)cccc2C(C(F)F)S1 + hydrogen atom ([H]) | 321 |
| C-N | [NH]O + Fc1cccc2c1N(C(F)F)CC[CH]SC2C(F)F | 273 |
| N-O | hydroxyl radical ([OH]) + [NH]C1CCN(C(F)F)c2c(F)cccc2C(C(F)F)S1 | 267 |

**ONC1CCNC1**

| bond | radicals formed | bond dissociation enthalpy (kJ/mol) |
| --- | --- | --- |
| C-H | ONC1[CH]CNC1 + hydrogen atom ([H]) | 413 |
| C-H | ON[C]1CCNC1 + hydrogen atom ([H]) | 400 |
| N-H | ONC1CC[N]C1 + hydrogen atom ([H]) | 393 |
| C-H | ONC1[CH]NCC1 + hydrogen atom ([H]) | 388 |
| C-H | ONC1C[CH]NC1 + hydrogen atom ([H]) | 381 |
| N-H | O[N]C1CCNC1 + hydrogen atom ([H]) | 343 |
| O-H | [O]NC1CCNC1 + hydrogen atom ([H]) | 317 |
| C-N | [NH]O + [CH]1CCNC1 | 294 |
| N-O | hydroxyl radical ([OH]) + [NH]C1CCNC1 | 268 |